Computed geometry and vibrations (isolated molecules, Å, at the energy minimum):

**C[C@@H]1C=C1C=O, C5H6O**

12
C5H6O
H -0.1550 1.8323 -1.5929
C 1.1633 -1.3559 -1.2337
C 0.1141 1.0556 -0.9012
C 0.5967 -0.1344 -0.6779
O 1.4607 -2.3206 -0.5657
H 0.9016 1.0383 1.1776
C -1.1376 0.2300 1.2572
H -0.9394 -0.5166 2.0256
C 0.1343 0.6091 0.5390
H 1.3092 -1.3495 -2.3254
H -1.5865 1.0984 1.7392
H -1.8617 -0.1869 0.5580

Vibrational wavenumbers, cm⁻¹: 85, 140, 182, 233, 375, 463, 571, 714, 735, 839, 982, 1002, 1016, 1092, 1112, 1129, 1268, 1391, 1409, 1418, 1497, 1506, 1724, 1772, 2965, 3035, 3094, 3110, 3121, 3278
Zero-point energy: 2.558 eV
Entropy at 298.15 K (vibrations below 60 cm^-1 counted as 60): 335.3 J/(mol K)
Rotational constants (GHz): 7.158, 2.482, 1.980

**C[C@@H]1C=C1N(C)C, C6H11N**

18
C6H11N
C 0.1374 0.3755 -0.5608
H 1.7576 -0.2762 2.2091
C -2.4201 0.4343 -0.0108
H 2.3703 -0.5325 -1.3876
C -1.1638 1.0910 -0.5413
H -3.3055 0.8142 -0.5223
C 0.8517 -0.3264 1.6073
H 0.1398 0.4042 1.9813
H -2.5502 0.6245 1.0566
H 3.0396 -0.9331 0.2013
H -1.1433 2.1723 -0.3901
N 1.1723 -0.0143 0.2280
H -2.3761 -0.6440 -0.1650
H 0.4178 -1.3279 1.7129
C 2.1295 -0.9057 -0.3954
C -0.4117 0.5265 -1.7331
H 1.7378 -1.9252 -0.4883
H -0.3831 0.4428 -2.8015

Vibrational wavenumbers, cm⁻¹: 83, 122, 156, 189, 202, 235, 293, 362, 399, 452, 570, 632, 666, 835, 930, 994, 1018, 1078, 1090, 1101, 1120, 1129, 1177, 1236, 1297, 1362, 1393, 1408, 1445, 1467, 1491, 1494, 1502, 1504, 1509, 1525, 1838, 2986, 2992, 3019, 3031, 3088, 3088, 3090, 3107, 3140, 3145, 3298
Zero-point energy: 4.296 eV
Entropy at 298.15 K (vibrations below 60 cm^-1 counted as 60): 374.8 J/(mol K)
Rotational constants (GHz): 4.642, 1.890, 1.475

**C[C@@H]1C=C1[S@](C)=O, C5H8OS**

15
C5H8OS
H 1.7945 -1.4633 -0.6283
H -0.6115 1.4952 2.8410
S -0.5094 -1.3030 -1.2465
C 1.2548 -1.4552 -1.5732
H 1.3916 -2.3967 -2.0986
C -0.8003 1.4382 -0.2817
H -1.6126 0.2603 2.0707
C -0.3789 0.2157 -0.3939
C 0.0350 0.9344 0.8668
H -0.0265 -0.1613 2.7251
H 1.5601 -0.6195 -2.1982
H 1.0684 1.2700 0.9232
H -1.4005 2.2397 -0.6677
C -0.5900 0.6118 2.2023
O -1.1748 -1.0663 -2.5411

Vibrational wavenumbers, cm⁻¹: 54, 103, 121, 185, 221, 254, 341, 393, 402, 496, 569, 690, 728, 824, 905, 953, 976, 994, 1023, 1107, 1119, 1132, 1225, 1328, 1394, 1417, 1454, 1473, 1496, 1504, 1740, 3032, 3048, 3078, 3104, 3120, 3157, 3163, 3295
Zero-point energy: 3.200 eV
Entropy at 298.15 K (vibrations below 60 cm^-1 counted as 60): 381.6 J/(mol K)
Rotational constants (GHz): 4.377, 1.348, 1.224